Computed reaction thermochemistry (isolated molecules, 298.15 K, ±0.4 to 1 kcal/mol):

reaction: ΔH (kcal/mol); ΔG (kcal/mol)
- CC(=O)Nc1cccc(NC(=O)CCl)c1 + C (methane) = CC (ethane) + O=CNc1cccc(NC(=O)CCl)c1: 8.6; 8.5
- CC(=O)Nc1cccc(NC(=O)CCl)c1 + O[N+](=O)[O-] (nitric acid) = CC(=O)Nc1cccc(NC(=O)CCl)c1[N+](=O)[O-] + O (water): -26.3; -24.1
- CC(=O)Nc1cccc(NC(=O)CCl)c1 + ClCl (chlorine) = O=C(CCl)Nc1cccc(NC(=O)CCl)c1 + Cl (hydrogen chloride): -26.8; -25.6
- CC(=O)Nc1cccc(NC(=O)CCl)c1 + O (water) = CC(=O)Nc1cccc(NC(=O)CO)c1 + Cl (hydrogen chloride): 3.8; 4.1
- CC(=O)Nc1cccc(NC(=O)CCl)c1 + ClCl (chlorine) = CC(=O)Nc1cccc(NC(=O)C(Cl)Cl)c1 + Cl (hydrogen chloride): -23.2; -22.3
- CC(=O)Nc1cccc(NC(=O)CCl)c1 + ClCl (chlorine) = CC(=O)Nc1cc(Cl)cc(NC(=O)CCl)c1 + Cl (hydrogen chloride): -28.9; -28.4
- CC(=O)Nc1cccc(NC(=O)CCl)c1 + ClCl (chlorine) = CC(=O)Nc1ccc(Cl)c(NC(=O)CCl)c1 + Cl (hydrogen chloride): -29.6; -29.0
- CC(=O)Nc1cccc(NC(=O)CCl)c1 + C (methane) = CC(=O)Nc1cccc(NC=O)c1 + CCCl (chloroethane): 6.7; 4.5
- C#CCCC(C)C(C)(C)C + C (methane) = C#CCCCC(C)(C)C + CC (ethane): 1.3; 0.1
- C#CCCC(C)C(C)(C)C + C (methane) = C#CCCC(C)C + CC(C)C (isobutane): 1.5; -0.7
- C#CCCC(C)C(C)(C)C + [H][H] (hydrogen) = C=CCCC(C)C(C)(C)C: -39.6; -30.7
- C#CCCC(C)C(C)(C)C + ClCl (chlorine) = C#CC(Cl)CC(C)C(C)(C)C + Cl (hydrogen chloride): -27.3; -26.8
- C#CCCC(C)C(C)(C)C + ClCl (chlorine) = C#CCCC(C)C(C)(C)CCl + Cl (hydrogen chloride): -29.1; -28.0
- NCC=NN + C (methane) = CC=NN + CN (methylamine): 4.3; 1.7
- NCC=NN + ClCl (chlorine) = NN=CC(N)Cl + Cl (hydrogen chloride): -34.2; -34.2
- NCC=NN + C (methane) = C=NN + CCN (ethylamine): 6.8; 4.5
- NCC=NN + [H][H] (hydrogen) = NCCNN: -14.7; -6.7
- NCC(=O)OCO + O (water) = NCC(=O)O (glycine) + OCO: 3.3; 2.1
- NCC(=O)OCO + C (methane) = CC(=O)OCO + CN (methylamine): 4.2; 2.1
- NCC(=O)OCO + ClCl (chlorine) = NC(Cl)C(=O)OCO + Cl (hydrogen chloride): -30.8; -29.8
- NCC(=O)OCO = NCC(=O)OC=O + [H][H] (hydrogen): 14.9; 5.4
- NCC(=O)OCO + C (methane) = CCN (ethylamine) + O=COCO: 10.1; 8.7
- NCC(=O)OCO + ClCl (chlorine) = NCC(=O)OC(O)Cl + Cl (hydrogen chloride): -28.9; -28.9